# Calculated reaction enthalpies from bond strengths (isolated molecules, 298.15 K, bond dissociation enthalpies in kJ/mol, from a machine-learned potential, ±2 kJ/mol)

pyrrole (c1cc[nH]c1) + hydrogen fluoride (F) → Fc1cc[nH]c1 + hydrogen ([H][H]); broken C-H in pyrrole (c1cc[nH]c1) 499, F-H in hydrogen fluoride (F) 570; formed C-F in Fc1cc[nH]c1 535, H-H in hydrogen ([H][H]) 435; ΔH 1069 - 970 = 99 kJ/mol

c1ccc(Oc2ccc[nH]2)cc1 + methane (C) → COc1ccc[nH]1 + benzene (c1ccccc1); broken O-C in c1ccc(Oc2ccc[nH]2)cc1 260, C-H in methane (C) 438; formed O-C in COc1ccc[nH]1 194, C-H in benzene (c1ccccc1) 471; ΔH 698 - 665 = 33 kJ/mol

Brc1cc2cccc(-c3ccccc3)c2[nH]1 + ammonia (N) → Nc1cccc2cc(Br)[nH]c12 + benzene (c1ccccc1); broken C-C in Brc1cc2cccc(-c3ccccc3)c2[nH]1 502, N-H in ammonia (N) 449; formed C-N in Nc1cccc2cc(Br)[nH]c12 435, C-H in benzene (c1ccccc1) 471; ΔH 951 - 906 = 45 kJ/mol